# (CaS)6 clusters by shape (from a machine-learned potential, ±1.7 kJ/mol), calculated

| shape | neighbours per atom | length × width × height (Å) | energy above the lowest (kJ/mol) |
| --- | --- | --- | --- |
| flat ring | 2.0 | 9.8 × 9.4 × 0.0 | 713 |
| block of 2 × 2 × 3 atoms | 3.3 | 5.4 × 3.0 × 2.9 | 0 |
| flat sheet | 2.7 | 13.0 × 3.0 × 0.1 | 380 |
| six-sided drum | 3.0 | 5.5 × 4.7 × 2.9 | 62 |

Lowest (Å):
atom,x,y,z
Ca,0.197,0.232,0.269
S,-0.071,-0.031,2.884
Ca,0.200,0.230,5.499
S,0.035,2.854,0.172
Ca,0.114,2.777,2.886
S,0.042,2.851,5.600
S,2.816,0.034,0.168
Ca,2.740,0.111,2.882
S,2.819,0.029,5.595
Ca,2.654,2.656,0.268
S,2.924,2.919,2.884
Ca,2.660,2.650,5.499

* * *

# (KI)5 clusters by shape (±0.4 kcal/mol)

shape: flat sheet, irregular, flat ring
neighbours per atom: 2.6, 3.4, 2.0
length × width × height (Å): 13.3 × 3.7 × 0.1, 6.3 × 6.2 × 4.0, 10.4 × 10.2 × 0.1
energy above the lowest (kcal/mol): 15.3, 0.0, 31.7

Lowest (Å):
K (2.86, -1.55, -1.14); I (-3.51, -0.10, -0.64); K (-1.59, -2.73, -0.60); K (-2.23, 0.90, 2.19); I (0.31, -1.95, -3.13); I (0.62, -1.03, 1.52); I (-0.65, 3.52, 1.07); K (-0.36, 1.22, -1.63); I (3.17, 1.68, -1.43); K (2.22, 2.09, 1.66)

* * *

# (LiCl)5 clusters by shape (±0.4 kcal/mol)

| shape | neighbours per atom | length × width × height (Å) | energy above the lowest (kcal/mol) |
| --- | --- | --- | --- |
| flat ring | 2.0 | 6.9 × 6.8 × 0.0 | 21.5 |
| irregular | 2.8 | 3.8 × 3.7 × 3.7 | 0.0 |
| flat sheet | 2.6 | 8.8 × 2.9 × 0.0 | 13.0 |

Lowest (Å):
10
Li5Cl5
Li      0.944     -0.069      0.359
Cl     -2.575      0.937     -1.701
Cl      0.297     -1.656     -1.045
Cl     -3.028     -1.285      1.013
Cl     -2.866     -2.573     -2.318
Li     -1.366     -0.838     -2.472
Li     -1.720     -2.591     -0.327
Cl     -0.093      1.453      1.436
Li     -2.008      0.759      0.553
Li     -3.819     -0.894     -1.104